# Computed vibrations (gas phase, harmonic)

## CC(=O)C\C=C/C=C/C=C/CC(C)=O, C12H16O2

Harmonic vibrations (cm^-1): 20, 23, 33, 39, 52, 81, 97, 109, 138, 168, 173, 210, 257, 296, 320, 375, 389, 418, 477, 492, 521, 541, 590, 603, 655, 736, 790, 817, 850, 883, 897, 902, 959, 967, 982, 990, 1027, 1035, 1044, 1052, 1093, 1136, 1153, 1175, 1203, 1236, 1260, 1265, 1275, 1301, 1306, 1326, 1335, 1355, 1394, 1394, 1438, 1470, 1472, 1480, 1482, 1486, 1491, 1629, 1679, 1690, 1770, 1776, 3042, 3045, 3052, 3058, 3113, 3114, 3116, 3118, 3138, 3144, 3151, 3153, 3165, 3166, 3166, 3180
Zero-point energy: 157.3 kcal/mol
Entropy at 298.15 K (vibrations below 60 cm^-1 counted as 60): 549.2 J/(mol K)
Rotational constants (GHz): 1.688, 0.188, 0.182

## CC(=O)C\C=C/C=C/C=C\CC(C)=O, C12H16O2

Harmonic vibrations (cm^-1): 19, 30, 31, 41, 48, 89, 100, 107, 114, 170, 175, 200, 238, 320, 373, 377, 423, 424, 494, 517, 520, 553, 583, 622, 675, 730, 757, 819, 823, 880, 883, 894, 963, 968, 975, 990, 1026, 1034, 1038, 1050, 1057, 1126, 1149, 1181, 1201, 1240, 1255, 1264, 1265, 1304, 1305, 1313, 1343, 1394, 1395, 1415, 1449, 1471, 1472, 1482, 1484, 1490, 1491, 1620, 1675, 1676, 1770, 1771, 3044, 3044, 3057, 3058, 3115, 3115, 3118, 3119, 3153, 3154, 3160, 3165, 3165, 3167, 3180, 3180
Zero-point energy: 157.4 kcal/mol
Entropy at 298.15 K (vibrations below 60 cm^-1 counted as 60): 541.3 J/(mol K)
Rotational constants (GHz): 1.303, 0.238, 0.237

## CC(=O)C/C=C/C=C/C=C\CO, C10H14O2

Harmonic vibrations (cm^-1): 21, 33, 44, 62, 78, 96, 137, 173, 208, 221, 286, 290, 319, 351, 389, 431, 488, 526, 543, 600, 646, 763, 795, 848, 892, 902, 940, 956, 980, 998, 1022, 1025, 1044, 1064, 1095, 1145, 1153, 1188, 1213, 1245, 1264, 1276, 1299, 1325, 1330, 1350, 1364, 1394, 1410, 1454, 1470, 1479, 1486, 1517, 1633, 1688, 1692, 1776, 3042, 3049, 3052, 3096, 3112, 3114, 3136, 3146, 3147, 3153, 3165, 3167, 3173, 3836
Zero-point energy: 137.0 kcal/mol
Entropy at 298.15 K (vibrations below 60 cm^-1 counted as 60): 502.8 J/(mol K)
Rotational constants (GHz): 2.559, 0.227, 0.218

## CC(=O)C/C=C/C=C/C=C/Cl, C9H11ClO

Harmonic vibrations (cm^-1): 30, 34, 60, 70, 106, 134, 171, 188, 215, 280, 316, 352, 368, 405, 491, 531, 556, 611, 776, 802, 848, 860, 891, 902, 936, 974, 982, 1021, 1043, 1092, 1152, 1160, 1184, 1222, 1259, 1274, 1305, 1314, 1324, 1330, 1369, 1394, 1470, 1479, 1486, 1618, 1672, 1692, 1777, 3042, 3051, 3111, 3113, 3136, 3146, 3151, 3154, 3166, 3177, 3210
Zero-point energy: 110.1 kcal/mol
Entropy at 298.15 K (vibrations below 60 cm^-1 counted as 60): 477.2 J/(mol K)
Rotational constants (GHz): 4.087, 0.198, 0.196

## CC(=O)C/C=C/C=C/C=C\Cl, C9H11ClO

Harmonic vibrations (cm^-1): 25, 35, 58, 81, 96, 123, 153, 202, 232, 277, 321, 343, 455, 475, 478, 505, 610, 648, 725, 776, 782, 853, 856, 894, 933, 963, 968, 1020, 1038, 1101, 1128, 1169, 1186, 1205, 1229, 1269, 1317, 1324, 1330, 1364, 1391, 1401, 1453, 1474, 1486, 1616, 1674, 1700, 1779, 3004, 3043, 3075, 3114, 3139, 3148, 3164, 3164, 3172, 3175, 3234
Zero-point energy: 110.0 kcal/mol
Entropy at 298.15 K (vibrations below 60 cm^-1 counted as 60): 475.9 J/(mol K)
Rotational constants (GHz): 3.279, 0.219, 0.212

## CC(=O)C/C=C/C=C\C=C/Cl, C9H11ClO

Harmonic vibrations (cm^-1): 24, 33, 42, 83, 96, 132, 159, 167, 238, 287, 348, 380, 426, 509, 525, 541, 605, 705, 727, 771, 787, 819, 871, 896, 936, 975, 984, 1015, 1032, 1044, 1097, 1147, 1180, 1227, 1260, 1270, 1289, 1326, 1332, 1367, 1394, 1454, 1470, 1479, 1486, 1601, 1664, 1688, 1777, 3042, 3050, 3112, 3114, 3150, 3156, 3164, 3166, 3184, 3195, 3232
Zero-point energy: 110.4 kcal/mol
Entropy at 298.15 K (vibrations below 60 cm^-1 counted as 60): 472.8 J/(mol K)
Rotational constants (GHz): 3.380, 0.237, 0.231